## Acidities of CC(=O)c1cscc1N(C)C (computed, gas phase, 298.15 K, ±0.02 eV)

ion formed	atom	deprotonation enthalpy (eV)
[CH2-]C(=O)c1cscc1N(C)C	C	15.676